## Conformers of NC(=O)[C@@H]1NC(=O)[C@H]1[SiH3], computed (gas phase, atoms numbered as in the SMILES, hydrogens last, from a machine-learned potential, ±0.4 kJ/mol)

{"conformer": "1", "shape": "H10-N1-C2-O3 -4°; N1-C2-C4-N5 10°", "energy_above_the_lowest_kj_per_mol": 0.0}
{"conformer": "2", "shape": "H10-N1-C2-O3 4°; N1-C2-C4-N5 180°", "energy_above_the_lowest_kj_per_mol": 7.4}